Bonds broken and formed (calculated, isolated molecules, 298.15 K, bond dissociation enthalpies in kJ/mol, machine-learned potential, ±1.9 kJ/mol)

CCC(C)[SiH3] + [H][H] -> CCC[SiH3] + C: ΔH -58 kJ/mol
  broken: C-C in CCC(C)[SiH3] 354, H-H in [H][H] 435
  formed: C-H in CCC[SiH3] 409, C-H in C 438

C#CC(C)CCC#N + [H][H] -> CCC#N + C#CCC: ΔH -33 kJ/mol
  broken: C-C in C#CC(C)CCC#N 333, H-H in [H][H] 435
  formed: C-H in CCC#N 430, C-H in C#CCC 371

C#CC(C)CCF + S -> CS + C#CCCCF: ΔH 25 kJ/mol
  broken: C-C in C#CC(C)CCF 331, S-H in S 380
  formed: C-S in CS 311, C-H in C#CCCCF 375